## Computed bond lengths and angles (gas phase, atoms numbered as in the SMILES, hydrogens last)

### FC(F)[C@H]1CCC[C@H]1NNCNc1ccccn1

bond: length (Å)
F1-C2: 1.367
C2-F3: 1.361
C2-C4: 1.501
C4-C5: 1.544
C5-C6: 1.543
C6-C7: 1.530
C7-C8: 1.523
C8-N9: 1.465
N9-N10: 1.428
N10-C11: 1.445
C11-N12: 1.454
N12-C13: 1.376
C13:C14: 1.408
C14:C15: 1.377
C15:C16: 1.397
C16:C17: 1.381
C17:N18: 1.342
C8-C4: 1.536
N18:C13: 1.334

angle: value (degrees)
F1-C2-F3: 106.7
F1-C2-C4: 110.8
F3-C2-C4: 110.0
C2-C4-C5: 111.9
C2-C4-C8: 115.0
C5-C4-C8: 105.6
C4-C5-C6: 105.8
C5-C6-C7: 105.0
C6-C7-C8: 104.1
C7-C8-N9: 110.4
C7-C8-C4: 101.9
N9-C8-C4: 109.6
C8-N9-N10: 110.5
N9-N10-C11: 110.1

### FC(F)[C@H]1CCC[C@H]2CC[C@@H]2C1

bond: length (Å)
F1-C2: 1.362
C2-F3: 1.364
C2-C4: 1.509
C4-C5: 1.539
C5-C6: 1.534
C6-C7: 1.527
C7-C8: 1.511
C8-C9: 1.544
C9-C10: 1.546
C10-C11: 1.543
C11-C12: 1.515
C12-C4: 1.538
C11-C8: 1.542

angle: value (degrees)
F1-C2-F3: 106.6
F1-C2-C4: 111.0
F3-C2-C4: 110.7
C2-C4-C5: 109.0
C2-C4-C12: 110.2
C5-C4-C12: 115.7
C4-C5-C6: 114.5
C5-C6-C7: 115.5
C6-C7-C8: 112.5
C7-C8-C9: 121.0
C7-C8-C11: 116.3
C9-C8-C11: 87.8
C8-C9-C10: 88.0
C9-C10-C11: 87.7

### FC(F)[C@H]1CCC[C@@H]2CC[C@@H]2C1

bond: length (Å)
F1-C2: 1.363
C2-F3: 1.363
C2-C4: 1.511
C4-C5: 1.532
C5-C6: 1.530
C6-C7: 1.529
C7-C8: 1.517
C8-C9: 1.546
C9-C10: 1.543
C10-C11: 1.549
C11-C12: 1.521
C12-C4: 1.534
C11-C8: 1.558

angle: value (degrees)
F1-C2-F3: 106.5
F1-C2-C4: 110.4
F3-C2-C4: 109.9
C2-C4-C5: 110.6
C2-C4-C12: 111.5
C5-C4-C12: 114.9
C4-C5-C6: 117.2
C5-C6-C7: 113.5
C6-C7-C8: 114.0
C7-C8-C9: 117.8
C7-C8-C11: 119.9
C9-C8-C11: 89.0
C8-C9-C10: 89.1
C9-C10-C11: 89.4

### FC(F)[C@H]1CCC[C@@H]2CN(/C=N/c3cn[nH]n3)c3ocnc3[C@@H]2C1

bond: length (Å)
F1-C2: 1.365
C2-F3: 1.362
C2-C4: 1.508
C4-C5: 1.529
C5-C6: 1.529
C6-C7: 1.531
C7-C8: 1.532
C8-C9: 1.536
C9-N10: 1.466
N10-C11: 1.361
C11=N12: 1.281
N12-C13: 1.389
C13:C14: 1.404
C14:N15: 1.331
N15:N16: 1.321
N16:N17: 1.325
N10-C18: 1.371
C18:O19: 1.354
O19:C20: 1.371
C20:N21: 1.287
N21:C22: 1.396
C22-C23: 1.493
C23-C24: 1.532
C24-C4: 1.532
C23-C8: 1.548
N17:C13: 1.337
C22:C18: 1.349

angle: value (degrees)
F1-C2-F3: 106.5
F1-C2-C4: 110.7
F3-C2-C4: 110.8
C2-C4-C5: 110.9
C2-C4-C24: 109.2
C5-C4-C24: 114.2
C4-C5-C6: 114.0
C5-C6-C7: 115.0
C6-C7-C8: 113.5
C7-C8-C9: 110.2
C7-C8-C23: 115.5
C9-C8-C23: 110.4
C8-C9-N10: 111.5
C9-N10-C11: 123.4

### FC(F)[C@H]1CCC[C@H]2NCNCC[C@H]21

bond: length (Å)
F1-C2: 1.363
C2-F3: 1.363
C2-C4: 1.508
C4-C5: 1.525
C5-C6: 1.523
C6-C7: 1.522
C7-C8: 1.527
C8-N9: 1.461
N9-C10: 1.458
C10-N11: 1.448
N11-C12: 1.456
C12-C13: 1.534
C13-C14: 1.536
C14-C4: 1.538
C14-C8: 1.535

angle: value (degrees)
F1-C2-F3: 106.6
F1-C2-C4: 110.8
F3-C2-C4: 109.7
C2-C4-C5: 110.9
C2-C4-C14: 112.5
C5-C4-C14: 112.7
C4-C5-C6: 109.4
C5-C6-C7: 110.3
C6-C7-C8: 112.8
C7-C8-N9: 107.5
C7-C8-C14: 112.3
N9-C8-C14: 111.3
C8-N9-C10: 119.2
N9-C10-N11: 113.6

### FC(F)[C@H]1CCC[C@H]2NCNCC[C@@H]21

bond: length (Å)
F1-C2: 1.363
C2-F3: 1.364
C2-C4: 1.515
C4-C5: 1.528
C5-C6: 1.518
C6-C7: 1.517
C7-C8: 1.522
C8-N9: 1.458
N9-C10: 1.459
C10-N11: 1.443
N11-C12: 1.460
C12-C13: 1.529
C13-C14: 1.537
C14-C4: 1.542
C14-C8: 1.540

angle: value (degrees)
F1-C2-F3: 106.7
F1-C2-C4: 110.1
F3-C2-C4: 110.5
C2-C4-C5: 109.2
C2-C4-C14: 110.9
C5-C4-C14: 113.7
C4-C5-C6: 111.1
C5-C6-C7: 109.4
C6-C7-C8: 111.9
C7-C8-N9: 107.0
C7-C8-C14: 112.9
N9-C8-C14: 111.4
C8-N9-C10: 118.5
N9-C10-N11: 112.9